Computed reaction thermochemistry (isolated molecules, 298.15 K, ±2 kJ/mol)

reaction: reaction enthalpy (kJ/mol) | Gibbs energy of reaction (kJ/mol)
CC(C)(C)CC(N)O ⇌ CC(C)(C)CC(N)=O + hydrogen, [H][H]: -2.3 | -40.7
CC(C)(C)CC(N)O + methane, C ⇌ isobutane, CC(C)C + CCC(N)O: 12.0 | 2.6
CC(C)(C)CC(N)O + methane, C ⇌ neopentane, CC(C)(C)C + CC(N)O: -0.4 | -4.2
CC(C)(C)CC(N)O ⇌ CC(C)(C)C=CN + water, O: 43.3 | -4.9